Computed effects of one substituent (isolated molecules, 298.15 K, ±0.02 eV):

Bond dissociation enthalpy

substituent	molecule	product	bond dissociation enthalpy (eV)
vinyl	C#CCCCCC=C	C#CCCC[CH]C=C + [H]	3.703
phenyl	C#CCCCCc1ccccc1	C#CCCC[CH]c1ccccc1 + [H]	3.812
ethynyl	C#CCCCCC#C	C#C[CH]CCCC#C + [H]	3.869
formyl	C#CCCCCC=O	C#CCCC[CH]C=O + [H]	3.940
amino	C#CCCCCN	C#CCCC[CH]N + [H]	3.982
dimethylamino	C#CCCCCN(C)C	C#CCCC[CH]N(C)C + [H]	3.985
acetyl	C#CCCCCC(C)=O	C#CCCC[CH]C(C)=O + [H]	3.988
methylthio	C#CCCCCSC	C#CCCC[CH]SC + [H]	4.021
cyano	C#CCCCCC#N	C#CCCC[CH]C#N + [H]	4.022
mercapto	C#CCCCCS	C#CCCC[CH]S + [H]	4.029
acetamido	C#CCCCCNC(C)=O	C#CCCC[CH]NC(C)=O + [H]	4.047
methoxycarbonyl	C#CCCCCC(=O)OC	C#CCCC[CH]C(=O)OC + [H]	4.083
carbamoyl	C#CCCCCC(N)=O	C#CCCC[CH]C(N)=O + [H]	4.090
carboxy	C#CCCCCC(=O)O	C#CCCC[CH]C(=O)O + [H]	4.096
hydroxy	C#CCCCCO	C#CCCC[CH]O + [H]	4.122
methoxy	C#CCCCCOC	C#CCCC[CH]OC + [H]	4.122
cyclopropyl	C#CCCCCC1CC1	C#CCCC[CH]C1CC1 + [H]	4.196
nitro	C#CCCCC[N+](=O)[O-]	C#CCCC[CH][N+](=O)[O-] + [H]	4.197
chloro	C#CCCCCCl	C#CCCC[CH]Cl + [H]	4.225
acetoxy	C#CCCCCOC(C)=O	C#CCCC[CH]OC(C)=O + [H]	4.251
hydroxymethyl	C#CCCCCCO	C#CCCC[CH]CO + [H]	4.260
bromo	C#CCCCCBr	C#CCCC[CH]Br + [H]	4.277
methyl	C#CCCCCC	C#CCCC[CH]C + [H]	4.280
ethyl	C#CCCCCCC	C#CCCC[CH]CC + [H]	4.292
isopropyl	C#CCCCCC(C)C	C#CCCC[CH]C(C)C + [H]	4.295
aminomethyl	C#CCCCCCN	C#CCCC[CH]CN + [H]	4.298
benzyl	C#CCCCCCc1ccccc1	C#CCCC[CH]Cc1ccccc1 + [H]	4.312
tert-butyl	C#CCCCCC(C)(C)C	C#CCCC[CH]C(C)(C)C + [H]	4.312
fluoro	C#CCCCCF	C#CCCC[CH]F + [H]	4.312
methylsulfonyl	C#CCCCCS(C)(=O)=O	C#CCCC[CH]S(C)(=O)=O + [H]	4.334
H	C#CCCCC	C#CCCC[CH2] + [H]	4.396
trifluoromethyl	C#CCCCCC(F)(F)F	C#CCCC[CH]C(F)(F)F + [H]	4.429

Deprotonation enthalpy

substituent	molecule	product	deprotonation enthalpy (eV)
nitro	COC(=O)CC(N)C[N+](=O)[O-]	COC(=O)CC(N)[CH-][N+](=O)[O-]	15.133
formyl	COC(=O)CC(N)CC=O	COC(=O)CC(N)[CH-]C=O	15.508
acetyl	COC(=O)CC(N)CC(C)=O	COC(=O)CC(N)[CH-]C(C)=O	15.551
methylsulfonyl	COC(=O)CC(N)CS(C)(=O)=O	COC(=O)CC(N)[CH-]S(C)(=O)=O	15.675
carboxy	COC(=O)CC(N)CC(=O)O	COC(=O)CC(N)[CH-]C(=O)O	15.754
methoxycarbonyl	COC(=O)CC(N)CC(=O)OC	COC(=O)[CH-]C(N)CC(=O)OC	15.783
cyano	COC(=O)CC(N)CC#N	COC(=O)CC(N)[CH-]C#N	15.928
carbamoyl	COC(=O)CC(N)CC(N)=O	COC(=O)CC(N)[CH-]C(N)=O	16.047

substituent	molecule	product	deprotonation enthalpy (eV)
chloro	NCC(CCl)c1ccc(C(F)(F)F)cc1	[NH-]CC(CCl)c1ccc(C(F)(F)F)cc1	16.367
ethynyl	C#CCC(CN)c1ccc(C(F)(F)F)cc1	C#CCC(C[NH-])c1ccc(C(F)(F)F)cc1	16.472
fluoromethyl	NCC(CCF)c1ccc(C(F)(F)F)cc1	[NH-]CC(CCF)c1ccc(C(F)(F)F)cc1	16.483
fluoro	NCC(CF)c1ccc(C(F)(F)F)cc1	[NH-]CC(CF)c1ccc(C(F)(F)F)cc1	16.488
ethyl	CCCC(CN)c1ccc(C(F)(F)F)cc1	CCCC(C[NH-])c1ccc(C(F)(F)F)cc1	16.651
H	CC(CN)c1ccc(C(F)(F)F)cc1	CC(C[NH-])c1ccc(C(F)(F)F)cc1	16.681